Calculated bonds broken and formed (isolated molecules, 298.15 K, bond dissociation enthalpies in kcal/mol, ±0.5 kcal/mol):

NCC1CC(C2CC2)OC1=O + F (hydrogen fluoride) -> O=C1OC(C2CC2)CC1F + CN (methylamine): ΔH 19.3 kcal/mol
  broken: C-C in NCC1CC(C2CC2)OC1=O 79.5, F-H in F (hydrogen fluoride) 136.3
  formed: C-F in O=C1OC(C2CC2)CC1F 103.8, C-H in CN (methylamine) 92.7

NCC1CC(F)OC1=O + BrBr (bromine) -> NCBr + O=C1OC(F)CC1Br: ΔH -2.9 kcal/mol
  broken: C-C in NCC1CC(F)OC1=O 80.2, Br-Br in BrBr (bromine) 46.0
  formed: C-Br in NCBr 68.1, C-Br in O=C1OC(F)CC1Br 61.0